**Proton affinities, computed (gas phase, 298.15 K, machine-learned potential, ±0.03 eV)**

O=C(OCS)c1cccc([N+](=O)[O-])c1:

ion formed: atom; proton affinity (eV)
- O=[N+]([O-])c1cccc(C(=[OH+])OCS)c1: O; 8.342
- O=C(OC[SH2+])c1cccc([N+](=O)[O-])c1: S; 7.972
- O=C([OH+]CS)c1cccc([N+](=O)[O-])c1: O; 7.532

O=C(OC[N+](=O)[O-])c1cccc(Br)c1:

- O=[N+]([O-])COC(=[OH+])c1cccc(Br)c1: O; 8.258

O=C(OC[N+](=O)[O-])c1cccc(C2CC2)c1:

- O=[N+]([O-])COC(=[OH+])c1cccc(C2CC2)c1: O; 8.434